Calculated conformers of CS[C@@H]1COC(=O)[C@@H]1B(O)O (gas phase, atoms numbered as in the SMILES, hydrogens last, from a machine-learned potential, ±0.4 kJ/mol):

{"conformer": "1", "shape": "C1-S2-C3-C4 54°; C6-C8-B9-O10 -175°; C8-B9-O10-H19 -179°; C8-B9-O11-H20 3°; hydrogen bond O11-H···O7 1.96 Å", "energy_above_the_lowest_kj_per_mol": 0.00}
{"conformer": "2", "shape": "C1-S2-C3-C4 65°; C6-C8-B9-O10 34°; C8-B9-O10-H19 -10°; C8-B9-O11-H20 16°; hydrogen bond O10-H···O7 1.96 Å", "energy_above_the_lowest_kj_per_mol": 5.29}
{"conformer": "3", "shape": "C1-S2-C3-C4 -174°; C6-C8-B9-O10 149°; C8-B9-O10-H19 179°; C8-B9-O11-H20 5°", "energy_above_the_lowest_kj_per_mol": 17.26}
{"conformer": "4", "shape": "C1-S2-C3-C4 -168°; C6-C8-B9-O10 131°; C8-B9-O10-H19 -3°; C8-B9-O11-H20 -179°", "energy_above_the_lowest_kj_per_mol": 19.75}
{"conformer": "5", "shape": "C1-S2-C3-C4 -174°; C6-C8-B9-O10 -40°; C8-B9-O10-H19 -178°; C8-B9-O11-H20 179°", "energy_above_the_lowest_kj_per_mol": 23.46}